Calculated isomers (isolated molecules, 298.15 K, ±0.01 eV)

**C8H14NO3P**

isomer	ΔH relative to the lowest isomer listed (eV)
CC(=O)NCC(=O)/C=C(\O)P(C)C	0.000
CC(=O)NCC(=O)/C=C(/O)P(C)C	0.378

**C4H8ClNO2**

isomer	ΔH relative to the lowest isomer listed (eV)
OCC/C(CCl)=N\O	0.000
OCC/C(CCl)=N/O	0.023

**C11H16O**

isomer	ΔH relative to the lowest isomer listed (eV)
C=C(C)/C=C/C=C/C=C/CCO	0.000
C=C(C)/C=C/C=C/C=C\CCO	0.034
C=C(C)/C=C/C=C\C=C/CCO	0.107
C=C(C)/C=C/C=C\C=C\CCO	0.123